A distorted molecule: computed forces (eV/Å, ±0.009) and positions (Å); atoms in the order of the SMILES, hydrogens last

CC(=O)NC(=O)C(=O)[S@](C)=O

Energy above the relaxed shape: 0.276 eV

atom Fx Fy Fz x y z
C1 -1.348 1.319 0.468 -1.923 -2.446 0.500
C2 1.136 0.684 -0.216 -1.007 -1.307 0.756
O3 -1.056 -0.179 -0.154 0.127 -1.394 1.205
N4 1.973 -1.438 1.526 -1.491 -0.057 0.353
C5 1.198 0.907 -0.372 -0.699 1.031 0.314
O6 -0.375 0.299 -0.050 -1.036 2.098 -0.137
C7 1.077 0.773 2.570 0.775 0.943 0.747
O8 -1.083 -1.021 -2.256 1.228 1.461 1.768
S9 0.076 0.431 0.836 1.862 0.187 -0.547
C10 -0.545 -0.794 -0.096 2.456 1.814 -1.088
O11 -0.381 -0.328 -0.877 0.897 -0.319 -1.528
H12 0.223 -0.220 -0.731 -2.006 -2.631 -0.549
H13 0.525 -0.068 -0.056 -2.949 -2.206 0.842
H14 0.492 -1.378 0.559 -1.568 -3.270 1.033
H15 -2.410 0.300 -1.145 -2.346 0.003 -0.074
H16 -0.316 0.314 -0.090 1.604 2.381 -1.418
H17 0.386 0.308 0.324 2.945 2.259 -0.246
H18 0.429 0.091 -0.239 3.108 1.603 -1.915